Geometry and vibrations of NC(=O)CNc1cccc(C(N)=O)c1, C9H11N3O2, calculated (gas phase, Å, at the energy minimum)

Frequencies (harmonic, cm-1): 36, 49, 53, 74, 148, 159, 191, 278, 304, 320, 333, 367, 399, 419, 476, 500, 516, 525, 548, 578, 592, 625, 663, 685, 703, 740, 760, 811, 870, 899, 902, 918, 989, 1010, 1020, 1097, 1098, 1119, 1131, 1143, 1197, 1262, 1276, 1341, 1353, 1359, 1382, 1389, 1447, 1479, 1524, 1541, 1601, 1626, 1638, 1662, 1757, 1773, 3043, 3111, 3184, 3187, 3198, 3209, 3598, 3600, 3617, 3733, 3740
Zero-point energy: 525.6 kJ/mol
Entropy at 298.15 K (vibrations below 60 cm^-1 counted as 60): 479.4 J/(mol K)
Rotational constants (GHz): 1.880, 0.312, 0.286

25
C9H11N3O2
H -3.540 1.098 2.335
C -0.185 -0.428 0.222
H -0.272 -1.378 -1.717
H -1.220 -2.154 0.300
H 1.740 2.272 0.918
N 2.585 0.531 -3.614
N -1.149 -1.273 0.778
H 0.131 0.774 1.990
O -2.039 -0.014 4.029
C -2.121 -0.266 2.842
H 2.864 0.255 -4.539
C 1.312 1.462 0.345
H -1.757 -2.308 2.462
H -2.918 0.146 1.010
N -2.974 0.345 1.992
C 1.101 0.246 -1.714
H 3.305 0.798 -2.971
H 2.362 1.981 -1.447
C -1.269 -1.366 2.217
O 0.683 -0.661 -3.871
C 0.174 -0.595 -1.117
H -0.306 -1.350 2.731
C 1.423 -0.017 -3.153
C 1.675 1.289 -0.983
C 0.395 0.612 0.955